# Calculated effects of one substituent (gas phase, 298.15 K, ±0.5 kcal/mol)

## Bond dissociation enthalpy

substituent,molecule,product,bond dissociation enthalpy (kcal/mol)
cyanomethyl,C=CCCO[SiH2]CC#N,C=CC[CH]O[SiH2]CC#N + [H],97.3
chloromethyl,C=CCCO[SiH2]CCl,C=CC[CH]O[SiH2]CCl + [H],96.3
bromo,C=CCCO[SiH2]Br,C=CC[CH]O[SiH2]Br + [H],96.7
dimethylamino,C=CCCO[SiH2]N(C)C,C=CC[CH]O[SiH2]N(C)C + [H],95.8
methyl,C=CCCO[SiH2]C,C=CC[CH]O[SiH2]C + [H],95.7
H,C=CCCO[SiH3],C=CC[CH]O[SiH3] + [H],95.8

## Deprotonation enthalpy

substituent,molecule,product,deprotonation enthalpy (kcal/mol)
4-pyridyl,N#CC(Cc1ccncc1)C1CCC1,N#C[C-](Cc1ccncc1)C1CCC1,363.7
phenyl,N#CC(Cc1ccccc1)C1CCC1,N#C[C-](Cc1ccccc1)C1CCC1,369.1
trifluoromethyl,N#CC(CC(F)(F)F)C1CCC1,N#C[C-](CC(F)(F)F)C1CCC1,360.8
ethyl,CCCC(C#N)C1CCC1,CCC[C-](C#N)C1CCC1,373.1
H,CC(C#N)C1CCC1,C[C-](C#N)C1CCC1,374.9
methylsulfonyl,CS(=O)(=O)CC(C#N)C1CCC1,CS(=O)(=O)C[C-](C#N)C1CCC1,350.7

## Proton affinity

substituent,molecule,product,proton affinity (kcal/mol)
methoxy,COCC(=O)CC(=O)O,COCC(=[OH+])CC(=O)O,204.5
2-thienyl,O=C(O)CC(=O)Cc1cccs1,O=C(O)CC(=[OH+])Cc1cccs1,205.7
hydroxy,O=C(O)CC(=O)CO,O=C(O)CC(=[OH+])CO,201.7
vinyl,C=CCC(=O)CC(=O)O,C=CCC(=[OH+])CC(=O)O,205.5
isopropyl,CC(C)CC(=O)CC(=O)O,CC(C)CC(=[OH+])CC(=O)O,206.8
methyl,CCC(=O)CC(=O)O,CCC(=[OH+])CC(=O)O,204.5
hydroxymethyl,O=C(O)CC(=O)CCO,O=C(O)CC(=[OH+])CCO,207.0
H,CC(=O)CC(=O)O,CC(=[OH+])CC(=O)O,203.7